Geometry and vibrations (calculated, isolated molecules, Å, at the energy minimum)

**O=C(O)[C@H](COc1sc(Cl)nc1[N+](=O)[O-])[N+](=O)[O-], C6H4ClN3O7S**

Harmonic vibrations (cm^-1): 7, 27, 29, 38, 65, 78, 101, 134, 150, 154, 179, 216, 268, 277, 311, 361, 374, 380, 422, 442, 506, 541, 566, 591, 604, 629, 668, 689, 731, 744, 769, 775, 814, 886, 958, 972, 1027, 1050, 1083, 1143, 1174, 1245, 1271, 1279, 1317, 1341, 1386, 1394, 1407, 1419, 1495, 1511, 1566, 1613, 1631, 1845, 3097, 3130, 3172, 3762
Zero-point energy: 3.460 eV
Entropy at 298.15 K (vibrations below 60 cm^-1 counted as 60): 562.0 J/(mol K)
Rotational constants (GHz): 0.565, 0.213, 0.165

22
C6H4ClN3O7S
O -0.3172 0.1829 -3.8486
C -0.9453 0.6167 -2.9293
O -1.5255 1.8246 -2.8903
C -1.1916 -0.1078 -1.6178
C -0.4764 0.5631 -0.4665
O -0.8377 -0.1663 0.7155
C 0.1494 -0.5093 1.5514
S 0.4149 -2.1914 1.8681
C 1.6583 -1.7385 2.9750
Cl 2.5106 -2.9401 3.8296
N 1.8882 -0.4777 3.1034
C 1.0342 0.2208 2.3035
N 1.0958 1.6682 2.3420
O 0.2982 2.2655 1.6212
O 1.9098 2.1880 3.0764
N -0.7295 -1.5250 -1.7869
O 0.4013 -1.8000 -1.4225
O -1.5308 -2.2935 -2.2838
H -1.3336 2.2609 -3.7312
H -2.2606 -0.1662 -1.4276
H 0.6013 0.5356 -0.6111
H -0.8138 1.5898 -0.3705

**O=C(O)[C@H](Cn1ccnc1)c1ccon1, C9H9N3O3**

Harmonic vibrations (cm^-1): 28, 39, 42, 62, 69, 108, 154, 198, 299, 328, 335, 356, 484, 596, 612, 632, 652, 671, 684, 699, 733, 767, 804, 834, 842, 869, 877, 894, 914, 915, 943, 995, 1034, 1049, 1075, 1079, 1097, 1136, 1155, 1168, 1218, 1265, 1274, 1304, 1315, 1322, 1383, 1401, 1426, 1438, 1459, 1486, 1491, 1541, 1544, 1607, 1809, 3077, 3112, 3137, 3255, 3256, 3272, 3277, 3292, 3758
Zero-point energy: 4.956 eV
Entropy at 298.15 K (vibrations below 60 cm^-1 counted as 60): 482.0 J/(mol K)
Rotational constants (GHz): 1.335, 0.354, 0.323

24
C9H9N3O3
O -1.0934 -1.5570 -1.1292
C -1.1391 -1.0609 -0.0331
O -2.2199 -1.0948 0.7540
C 0.0255 -0.3402 0.6142
C 0.6245 0.6503 -0.3922
N -0.3290 1.6617 -0.7820
C -0.7161 2.7522 -0.0359
C -1.6892 3.3717 -0.7686
N -1.9176 2.6911 -1.9421
C -1.0902 1.6743 -1.9120
C 1.0616 -1.3378 1.0312
C 1.5819 -2.4429 0.3015
C 2.5093 -2.9538 1.1434
O 2.5664 -2.2392 2.2766
N 1.6388 -1.2093 2.1996
H -2.9073 -1.5699 0.2681
H -0.3199 0.1908 1.4988
H 0.9393 0.1138 -1.2852
H 1.4959 1.1255 0.0547
H -0.2639 2.9803 0.9126
H -2.2321 4.2671 -0.5235
H -0.9933 0.9099 -2.6645
H 1.2879 -2.7906 -0.6714
H 3.1798 -3.7923 1.0849

**O=C(O)C(F)(F)[C@H]1CO[C@H]1N(CSC/C=N\[C@H]1CCCS1)B(O)O, C12H19BF2N2O5S2**

Harmonic vibrations (cm^-1): 27, 33, 40, 45, 49, 58, 71, 78, 107, 108, 117, 135, 139, 159, 178, 203, 216, 223, 250, 258, 268, 283, 309, 347, 373, 382, 390, 403, 407, 459, 468, 480, 498, 502, 522, 550, 561, 572, 585, 632, 654, 662, 700, 707, 719, 732, 772, 777, 782, 824, 860, 865, 898, 909, 922, 951, 964, 973, 996, 1012, 1013, 1027, 1032, 1035, 1041, 1064, 1069, 1075, 1113, 1142, 1142, 1163, 1178, 1182, 1191, 1204, 1235, 1242, 1256, 1263, 1272, 1282, 1284, 1298, 1303, 1326, 1340, 1357, 1359, 1375, 1392, 1403, 1407, 1410, 1424, 1434, 1486, 1486, 1490, 1505, 1518, 1525, 1684, 1856, 3046, 3052, 3054, 3061, 3069, 3072, 3079, 3082, 3101, 3113, 3118, 3127, 3128, 3136, 3145, 3163, 3773, 3807, 3840
Zero-point energy: 9.052 eV
Entropy at 298.15 K (vibrations below 60 cm^-1 counted as 60): 696.6 J/(mol K)
Rotational constants (GHz): 0.382, 0.127, 0.115

43
C12H19BF2N2O5S2
O -0.4704 4.9698 0.0994
C -0.8703 4.3394 -0.8353
O -0.2432 4.3023 -2.0108
C -2.1868 3.5435 -0.7494
F -2.2353 2.6637 -1.7884
F -3.2039 4.4227 -0.9666
C -2.3532 2.8790 0.5857
C -3.1655 1.5883 0.7269
O -2.0720 0.9595 1.4355
C -1.1817 2.0430 1.1550
N -0.0707 1.7090 0.3010
C 1.2062 2.2134 0.7714
S 1.8164 1.4294 2.2984
C 1.9672 -0.2909 1.7604
C 0.6364 -1.0063 1.6734
N 0.3129 -2.0225 0.9747
C 1.2790 -2.6672 0.1151
C 1.4084 -4.1436 0.4965
C 1.7287 -4.9381 -0.7602
C 0.7225 -4.4781 -1.8056
S 0.6611 -2.6725 -1.6193
B -0.0795 0.6969 -0.7189
O -1.2478 0.1237 -1.1249
O 1.1521 0.3865 -1.2557
H -0.7067 3.6895 -2.5952
H -2.6473 3.6555 1.2860
H -3.3682 1.0716 -0.2083
H -4.0579 1.6552 1.3437
H -0.7670 2.4537 2.0747
H 1.9452 2.0905 -0.0123
H 1.1378 3.2722 1.0218
H 2.5216 -0.3279 0.8260
H 2.5750 -0.7644 2.5348
H -0.1497 -0.5982 2.3054
H 2.2556 -2.1826 0.0966
H 2.1620 -4.2649 1.2744
H 0.4461 -4.4572 0.9033
H 2.7402 -4.7182 -1.1039
H 1.6531 -6.0117 -0.5887
H 1.0245 -4.7083 -2.8241
H -0.2639 -4.8979 -1.6184
H -1.1222 -0.7484 -1.5102
H 1.1111 -0.2596 -1.9640

**O=C(O)C(F)(F)[C@H]1CO[C@H]1N(CSC/C=N\[C@@H]1CCCS1)B(O)O, C12H19BF2N2O5S2**

Harmonic vibrations (cm^-1): 12, 19, 23, 27, 35, 48, 53, 60, 70, 88, 99, 107, 118, 133, 169, 187, 222, 229, 248, 260, 265, 312, 326, 341, 368, 378, 384, 406, 454, 462, 474, 504, 510, 527, 553, 559, 605, 611, 612, 651, 670, 695, 701, 704, 714, 734, 761, 776, 802, 841, 848, 868, 889, 904, 911, 939, 951, 972, 985, 1003, 1008, 1023, 1046, 1050, 1062, 1069, 1074, 1089, 1098, 1152, 1169, 1171, 1179, 1188, 1193, 1206, 1209, 1220, 1234, 1252, 1269, 1270, 1296, 1302, 1311, 1340, 1345, 1346, 1368, 1371, 1388, 1408, 1418, 1423, 1448, 1471, 1479, 1488, 1489, 1504, 1510, 1532, 1698, 1839, 3026, 3047, 3052, 3057, 3062, 3065, 3066, 3074, 3107, 3108, 3115, 3116, 3130, 3137, 3141, 3159, 3757, 3762, 3879
Zero-point energy: 9.054 eV
Entropy at 298.15 K (vibrations below 60 cm^-1 counted as 60): 710.3 J/(mol K)
Rotational constants (GHz): 0.459, 0.087, 0.086

43
C12H19BF2N2O5S2
O 0.7659 -4.8333 -4.2440
C 0.7141 -3.6576 -4.4639
O 0.2832 -3.1012 -5.6001
C 1.0545 -2.5938 -3.4106
F 1.5611 -1.4938 -4.0184
F 2.0177 -3.1033 -2.6163
C -0.1722 -2.2265 -2.6140
C -0.6227 -3.2913 -1.6082
O -0.1992 -2.4709 -0.4911
C 0.0392 -1.3387 -1.3497
N 1.2674 -0.6668 -1.0995
C 1.3147 0.6667 -1.6640
S 0.2200 1.8778 -0.8609
C 0.9393 1.8625 0.8114
C 0.1348 0.9718 1.7140
N -0.5873 1.2978 2.7091
C -0.6480 2.6945 3.1225
C -1.4574 2.8022 4.4078
C -2.9175 2.7356 3.9876
C -3.0876 3.7846 2.8949
S -1.5473 3.7421 1.9162
B 2.3728 -1.1806 -0.3381
O 3.4848 -0.3795 -0.2485
O 2.3667 -2.3685 0.3222
H 0.0446 -3.8259 -6.1932
H -0.9311 -1.8593 -3.3009
H -1.6972 -3.4595 -1.5829
H -0.0867 -4.2373 -1.6376
H -0.7763 -0.6154 -1.2574
H 0.9987 0.6618 -2.7090
H 2.3379 1.0223 -1.6198
H 1.9594 1.4861 0.7221
H 0.9765 2.8921 1.1556
H 0.1495 -0.0844 1.4512
H 0.3523 3.1107 3.2474
H -1.2476 3.7585 4.8901
H -1.1787 1.9944 5.0827
H -3.5975 2.9211 4.8186
H -3.1243 1.7448 3.5829
H -3.2056 4.7810 3.3175
H -3.9278 3.5755 2.2377
H 4.1530 -0.8044 0.2913
H 1.5040 -2.7922 0.2454

**O=C(O)C(F)(F)c1c(S)nnn1/C=N\O, C5H4F2N4O3S**

Harmonic vibrations (cm^-1): 43, 74, 77, 103, 124, 140, 162, 198, 211, 251, 269, 282, 328, 378, 385, 407, 437, 452, 504, 580, 585, 614, 664, 691, 708, 722, 796, 856, 890, 959, 969, 1003, 1068, 1112, 1159, 1175, 1219, 1246, 1313, 1320, 1344, 1400, 1402, 1491, 1581, 1716, 1854, 2710, 3252, 3770, 3824
Zero-point energy: 3.027 eV
Entropy at 298.15 K (vibrations below 60 cm^-1 counted as 60): 493.6 J/(mol K)
Rotational constants (GHz): 0.730, 0.578, 0.395

19
C5H4F2N4O3S
O -2.9282 0.9015 0.0645
C -1.7656 1.0009 0.3205
O -1.2502 1.3330 1.5056
C -0.6340 0.8597 -0.7170
F -1.1073 0.2226 -1.7977
F -0.3448 2.1382 -1.0888
C 0.6373 0.2312 -0.2489
C 1.7697 0.8250 0.2547
S 2.0765 2.4981 0.6368
N 2.7244 -0.1355 0.4256
N 2.2484 -1.2786 0.0484
N 0.9763 -1.0903 -0.3553
C 0.2963 -2.2364 -0.8153
N -0.9103 -2.5499 -0.5707
O -1.5301 -1.6233 0.2533
H -1.9893 1.4991 2.1049
H 3.2877 2.2214 1.1337
H 0.8965 -2.9254 -1.3859
H -2.4531 -1.8915 0.2315

**O=C(O)C(F)(F)c1ccc(Nc2ccccc2)c(CO)c1, C15H13F2NO3**

Harmonic vibrations (cm^-1): 15, 28, 42, 44, 63, 84, 110, 144, 154, 174, 211, 233, 254, 275, 318, 348, 354, 370, 388, 407, 416, 449, 472, 507, 533, 553, 574, 588, 606, 616, 628, 666, 674, 702, 713, 748, 765, 786, 834, 843, 856, 863, 904, 919, 930, 974, 980, 986, 1001, 1017, 1026, 1049, 1057, 1103, 1127, 1144, 1172, 1174, 1196, 1198, 1205, 1222, 1260, 1272, 1318, 1324, 1337, 1352, 1361, 1370, 1405, 1418, 1455, 1482, 1508, 1523, 1537, 1569, 1630, 1646, 1651, 1669, 1842, 3045, 3099, 3175, 3184, 3190, 3194, 3198, 3202, 3212, 3218, 3562, 3770, 3828
Zero-point energy: 7.042 eV
Entropy at 298.15 K (vibrations below 60 cm^-1 counted as 60): 583.1 J/(mol K)
Rotational constants (GHz): 0.585, 0.150, 0.130

34
C15H13F2NO3
O 3.1310 -3.4566 2.4738
C 3.5428 -2.3774 2.1614
O 3.9357 -1.4250 3.0159
C 3.6105 -1.8769 0.7103
F 4.7391 -1.1413 0.5529
F 3.7201 -2.9619 -0.0850
C 2.3948 -1.0760 0.3557
C 1.2182 -1.7264 -0.0004
C 0.0737 -1.0001 -0.2921
C 0.0824 0.3971 -0.2178
N -1.0242 1.1805 -0.5071
C -2.3247 0.7169 -0.7443
C -3.0666 1.2799 -1.7841
C -4.3814 0.8885 -2.0011
C -4.9691 -0.0804 -1.1956
C -4.2318 -0.6393 -0.1567
C -2.9228 -0.2395 0.0793
C 1.2746 1.0559 0.1513
C 1.2972 2.5518 0.2548
O 0.9579 3.1973 -0.9767
C 2.4121 0.3134 0.4301
H 3.8109 -1.7836 3.9039
H 1.2011 -2.8050 -0.0692
H -0.8219 -1.5179 -0.5991
H -0.7962 2.0803 -0.9029
H -2.6062 2.0241 -2.4210
H -4.9424 1.3359 -2.8092
H -5.9887 -0.3909 -1.3701
H -4.6823 -1.3809 0.4879
H -2.3706 -0.6509 0.9120
H 0.5437 2.8942 0.9637
H 2.2750 2.8852 0.6057
H 1.5859 2.9048 -1.6415
H 3.3223 0.8240 0.7153